Bonds broken and formed, computed (gas phase, 298.15 K, bond dissociation enthalpies in kcal/mol, ±0.5 kcal/mol)

C=CC1CC(Br)CO1 + hydrogen, [H][H] -> hydrogen bromide, Br + C=CC1CCCO1
Broken: Br-C in C=CC1CC(Br)CO1 69.0, H-H in hydrogen, [H][H] 104.1
Formed: Br-H in hydrogen bromide, Br 87.2, C-H in C=CC1CCCO1 98.1
ΔH = 173.1 - 185.3 = -12.2 kcal/mol

C=C(O)CC(F)(F)F + ammonia, N -> NC=C(O)CC(F)(F)F + hydrogen, [H][H]
Broken: C-H in C=C(O)CC(F)(F)F 113.8, N-H in ammonia, N 107.2
Formed: C-N in NC=C(O)CC(F)(F)F 103.7, H-H in hydrogen, [H][H] 104.1
ΔH = 221.0 - 207.8 = 13.2 kcal/mol